Relaxed molecules: computed positions (Å); atoms in no particular order

F1: at (2.242, -0.587, -2.172)
H2: at (1.171, 1.119, -0.473)
H3: at (-1.115, -0.201, 3.370)
C4: at (0.991, -0.110, -2.251)
F5: at (1.003, 0.884, -3.143)
H6: at (-0.399, -1.553, -0.333)
C7: at (-1.108, 0.062, 2.322)
F8: at (0.221, -1.082, -2.739)
C9: at (-0.195, -0.544, 0.000)
C10: at (-0.004, -0.377, 1.470)
H11: at (-2.070, 0.261, 1.867)
O12: at (-0.064, 0.969, 1.937)
N13: at (-0.915, 0.490, -0.743)
C14: at (0.532, 0.362, -0.908)
H15: at (-1.077, 1.277, -0.120)
H16: at (0.787, -0.970, 1.914)

Bonds of each atom but hydrogen, with their lengths:
F1: C4 1.341
C4: F1 1.341, F5 1.336, F8 1.333, C14 1.496
F5: C4 1.336
C7: H3 1.081, C10 1.462, H11 1.083, O12 1.436
F8: C4 1.333
C9: H6 1.082, C10 1.492, N13 1.463, C14 1.474
C10: C7 1.462, C9 1.492, O12 1.426, H16 1.084
O12: C7 1.436, C10 1.426
N13: C9 1.463, C14 1.462, H15 1.017
C14: H2 1.082, C4 1.496, C9 1.474, N13 1.462

SMILES: FC(F)(F)[C@H]1N[C@@H]1[C@@H]1CO1

Atoms in the order of the SMILES: F8, C4, F1, F5, C14, N13, C9, C10, C7, O12

---

H1: at (0.887, 1.271, 4.371)
H2: at (-0.677, -0.160, -3.315)
H3: at (0.626, 0.867, -2.492)
C4: at (0.462, 0.897, 3.472)
C5: at (-0.027, 0.472, 2.455)
O6: at (-1.749, -0.439, 1.154)
C7: at (0.315, -0.066, 0.011)
C8: at (0.030, -0.036, -2.506)
O9: at (0.727, -1.208, -2.121)
C10: at (-0.605, -0.048, 1.237)
H11: at (-1.147, -1.289, -1.105)
C12: at (-0.250, -0.697, -1.221)
O13: at (1.409, 0.437, 0.059)

Bonds of each atom but hydrogen, with their lengths:
C4: H1 1.062, C5 1.206
C5: C4 1.206, C10 1.445
O6: C10 1.212
C7: C10 1.533, C12 1.495, O13 1.205
C8: H2 1.082, H3 1.082, O9 1.417, C12 1.472
O9: C8 1.417, C12 1.423
C10: C5 1.445, O6 1.212, C7 1.533
C12: C7 1.495, C8 1.472, O9 1.423, H11 1.081
O13: C7 1.205

Double bonds: O6=C10, C7=O13
Triple bond: C4#C5

SMILES: C#CC(=O)C(=O)[C@H]1CO1

Atoms in the order of the SMILES: C4, C5, C10, O6, C7, O13, C12, C8, O9

---

C1: at (1.325, -0.857, 0.839)
F2: at (-0.815, 2.573, 1.778)
H3: at (1.090, 0.913, 1.933)
H4: at (1.940, -2.126, -0.757)
H5: at (2.029, -1.257, 1.559)
F6: at (-2.205, 2.240, 0.129)
H7: at (1.034, -0.226, -1.935)
C8: at (-0.799, -0.036, -0.839)
C9: at (1.016, -1.696, -0.367)
C10: at (0.310, -0.883, -1.446)
C11: at (0.795, 0.348, 1.058)
C12: at (-0.216, 0.982, 0.140)
H13: at (0.254, 1.801, -0.414)
H14: at (-1.873, 0.903, 1.562)
C15: at (-1.318, 1.616, 0.951)
H16: at (-1.495, -0.688, -0.302)
H17: at (-1.368, 0.480, -1.609)
H18: at (0.392, -2.544, -0.066)
H19: at (-0.093, -1.543, -2.214)

Bonds of each atom but hydrogen, with their lengths:
C1: H5 1.084, C9 1.501, C11 1.334
F2: C15 1.361
F6: C15 1.361
C8: C10 1.522, C12 1.528, H16 1.094, H17 1.088
C9: C1 1.501, H4 1.091, C10 1.524, H18 1.095
C10: H7 1.093, C8 1.522, C9 1.524, H19 1.090
C11: C1 1.334, H3 1.083, C12 1.506
C12: C8 1.528, C11 1.506, H13 1.095, C15 1.508
C15: F2 1.361, F6 1.361, C12 1.508, H14 1.091

Double bond: C1=C11

SMILES: FC(F)[C@H]1C=CCCC1

Atoms in the order of the SMILES: F2, C15, F6, C12, C11, C1, C9, C10, C8